## Computed conformers (isolated molecules, atoms numbered as in the SMILES, hydrogens last, machine-learned potential, ±0.1 kcal/mol)

### CC(=O)Oc1ccnc(C(C)=O)n1

conformer: shape | relative energy (kcal/mol)
- 1: C1-C2-O4-C5 178°; C2-O4-C5-C6 -46°; N8-C9-C10-C11 2° | 0.00
- 2: C1-C2-O4-C5 179°; C2-O4-C5-C6 -49°; N8-C9-C10-C11 177° | 0.34
- 3: C1-C2-O4-C5 -180°; C2-O4-C5-C6 -37°; N8-C9-C10-C11 178° | 0.41
- 4: C1-C2-O4-C5 39°; C2-O4-C5-C6 -162°; N8-C9-C10-C11 -14° | 1.42

### CC[C@]1(C(=O)Nc2nsc3ccccc23)CCN([C@H](N)CN)C1

- 1: C1-C2-C3-C4 -68°; C2-C3-C4-O5 -10°; C3-C4-N6-C7 -166°; C4-N6-C7-N8 136°; C17-N18-C19-N20 178°; hydrogen bond N6-H···N18 1.96 Å | 0.00
- 2: C1-C2-C3-C4 -67°; C2-C3-C4-O5 -24°; C3-C4-N6-C7 170°; C4-N6-C7-N8 -152°; C17-N18-C19-N20 -75°; hydrogen bond N6-H···N18 1.98 Å | 0.89
- 3: C1-C2-C3-C4 57°; C2-C3-C4-O5 -112°; C3-C4-N6-C7 -174°; C4-N6-C7-N8 134°; C17-N18-C19-N20 -69° | 4.36
- 4: C1-C2-C3-C4 -48°; C2-C3-C4-O5 109°; C3-C4-N6-C7 166°; C4-N6-C7-N8 -137°; C17-N18-C19-N20 -61° | 4.51
- 5: C1-C2-C3-C4 67°; C2-C3-C4-O5 0°; C3-C4-N6-C7 -176°; C4-N6-C7-N8 -5°; C17-N18-C19-N20 175°; hydrogen bond N6-H···N18 2.03 Å | 4.84